Enthalpies of isomers of C6H9ClO2 (computed, isolated molecules, 298.15 K, ±0.19 kcal/mol)

isomer: relative enthalpy (kcal/mol)
- C=C(Cl)CO/C=C/CO: 0.0
- C=C(Cl)CO/C=C\CO: 0.8